Tautomeric equilibria (computed, isolated molecules, 298.15 K, from a machine-learned potential, ±0.02 eV)

tautomer A: tautomer B, ΔH (A to B) (eV), ΔG (A to B) (eV), B at equilibrium (%)
O=[N+]([O-])C=Cc1cccs1: [O-][N+](O)=C=Cc1cccs1, 1.847, 1.817, <1